Calculated conformers (isolated molecules, atoms numbered as in the SMILES, hydrogens last, machine-learned potential, ±0.4 kJ/mol)

**C[C@H]1CC[C@@H]2CCN[C@@]21C(F)(F)F**

conformer,shape,ΔE (kJ/mol)
1,N8-C9-C10-F11 -67°,0.0
2,N8-C9-C10-F11 -69°,3.1
3,N8-C9-C10-F11 179°,6.3

**C[C@H]1CC[C@H]2CCN[C@H]2[C@H]1C(=O)O**

conformer,shape,ΔE (kJ/mol)
1,C9-C10-C11-O12 5°; C10-C11-O13-H30 180°; C1 on C2 axial; C6 on C5 equatorial; N8 on C9 axial; C11 on C10 equatorial; hydrogen bond N8-H···O12 2.29 Å,0.0
2,C9-C10-C11-O12 -163°; C10-C11-O13-H30 3°; C1 on C2 axial; C6 on C5 equatorial; N8 on C9 axial; C11 on C10 equatorial; hydrogen bond O13-H···N8 1.77 Å,1.7
3,C9-C10-C11-O12 15°; C10-C11-O13-H30 -179°,6.3
4,C9-C10-C11-O12 167°; C10-C11-O13-H30 -177°; C1 on C2 axial; C6 on C5 equatorial; N8 on C9 axial; C11 on C10 equatorial,7.2
5,C9-C10-C11-O12 -155°; C10-C11-O13-H30 0°; hydrogen bond O13-H···N8 1.82 Å,12.9